## Calculated effects of one substituent (gas phase, 298.15 K, machine-learned potential, ±3 kJ/mol)

### Bond dissociation enthalpy

substituent     molecule                        product                                   bond dissociation enthalpy (kJ/mol)
methylthio      C#CCNC(=O)c1cccc(SC)c1          C#C[CH2] + CSc1cccc(C([NH])=O)c1          340
bromo           C#CCNC(=O)c1cccc(Br)c1          C#C[CH2] + [NH]C(=O)c1cccc(Br)c1          341
methylsulfonyl  C#CCNC(=O)c1cccc(S(C)(=O)=O)c1  C#C[CH2] + CS(=O)(=O)c1cccc(C([NH])=O)c1  343
H               C#CCNC(=O)c1ccccc1              C#C[CH2] + [NH]C(=O)c1ccccc1              339
vinyl           C#CCNC(=O)c1cccc(C=C)c1         C#C[CH2] + C=Cc1cccc(C([NH])=O)c1         340

substituent      molecule                       product                                bond dissociation enthalpy (kJ/mol)
carbamoyl        CS(=O)(=O)c1cccc(NCC(N)=O)c1   CS(=O)(=O)c1cccc([N]CC(N)=O)c1 + [H]   382
ethynyl          C#CCNc1cccc(S(C)(=O)=O)c1      C#CC[N]c1cccc(S(C)(=O)=O)c1 + [H]      380
methylthio       CSCNc1cccc(S(C)(=O)=O)c1       CSC[N]c1cccc(S(C)(=O)=O)c1 + [H]       378
hydroxy          CS(=O)(=O)c1cccc(NCO)c1        CS(=O)(=O)c1cccc([N]CO)c1 + [H]        383
methoxycarbonyl  COC(=O)CNc1cccc(S(C)(=O)=O)c1  COC(=O)C[N]c1cccc(S(C)(=O)=O)c1 + [H]  385

### Hydrolysis of the C(=O)-N bond with O

substituent    molecule                     product                          reaction enthalpy (kJ/mol)
dimethylamino  CN(C)CNC(=O)C(N)c1ccccc1     CN(C)CN + NC(C(=O)O)c1ccccc1     38
hydroxy        NC(C(=O)NCO)c1ccccc1         NC(C(=O)O)c1ccccc1 + NCO         36
tert-butyl     CC(C)(C)CNC(=O)C(N)c1ccccc1  CC(C)(C)CN + NC(C(=O)O)c1ccccc1  47
phenyl         NC(C(=O)NCc1ccccc1)c1ccccc1  NC(C(=O)O)c1ccccc1 + NCc1ccccc1  40
acetoxy        CC(=O)OCNC(=O)C(N)c1ccccc1   CC(=O)OCN + NC(C(=O)O)c1ccccc1   34